# Bond lengths and angles of Nc1c(C(=O)O)ccnc1/C=N/O, computed (isolated molecules, atoms numbered as in the SMILES, hydrogens last)

bond     length (Å)
N1-C2    1.345
C2:C3    1.414
C3-C4    1.471
C4=O5    1.214
C4-O6    1.346
C3:C7    1.394
C7:C8    1.382
C8:N9    1.335
N9:C10   1.332
C10-C11  1.460
C11=N12  1.281
N12-O13  1.396
C10:C2   1.428
N1-H14   1.005
N1-H15   1.006
O6-H16   0.965
C7-H17   1.079
C8-H18   1.080
C11-H19  1.086
O13-H20  0.960

angle       value (degrees)
N1-C2-C3    122.8
N1-C2-C10   121.0
C3-C2-C10   116.2
C2-C3-C4    120.4
C2-C3-C7    119.2
C4-C3-C7    120.5
C3-C4-O5    125.5
C3-C4-O6    113.3
O5-C4-O6    121.1
C3-C7-C8    119.7
C7-C8-N9    122.3
C8-N9-C10   119.4
N9-C10-C11  113.0
N9-C10-C2   123.2